# Reaction energies (computed, gas phase, 298.15 K, ±0.03 eV)

reaction: heat of reaction (eV) | ΔG (eV)
CCCC(=O)N(C)CCC(C)(O)O ⇌ CCCC(=O)N(C)CCC(C)=O + water, O: 0.399 | -0.177
CCCC(=O)N(C)CCC(=O)CCl + hydrogen chloride, Cl ⇌ CCCC(=O)N(C)CCC(C)=O + chlorine, ClCl: 1.124 | 1.077
CCCC(=O)N(C)CCC(C)(O)OC ⇌ CCCC(=O)N(C)CCC(C)=O + methanol, CO: 0.558 | -0.095
CC(=O)CCN(C)C(C)=O + propane, CCC ⇌ CCCC(=O)N(C)CCC(C)=O + methane, C: -0.107 | -0.012
CN=CC1CC(CN)OC1=O + water, O ⇌ NCC1CC(C=O)C(=O)O1 + methylamine, CN: 0.222 | 0.166
NCC1CC(C(O)O)C(=O)O1 ⇌ NCC1CC(C=O)C(=O)O1 + water, O: 0.442 | -0.080
NCC1CC(C=NO)C(=O)O1 + water, O ⇌ NCC1CC(C=O)C(=O)O1 + hydroxylamine, NO: 0.548 | 0.480
NCC1OC(=O)C(C=O)C1Cl + hydrogen chloride, Cl ⇌ NCC1CC(C=O)C(=O)O1 + chlorine, ClCl: 1.195 | 1.171